**Calculated conformers (gas phase, atoms numbered as in the SMILES, hydrogens last, machine-learned potential, ±0.4 kJ/mol)**

**O=C(CC1CC1)SC[C@H]1CO1**

{"conformer": "1", "shape": "O1-C2-C3-C4 -64°; C2-C3-C4-C5 -84°; O1-C2-S7-C8 -2°; C2-S7-C8-C9 -88°; S7-C8-C9-C10 98°", "energy_above_the_lowest_kj_per_mol": 0.00}
{"conformer": "2", "shape": "O1-C2-C3-C4 66°; C2-C3-C4-C5 151°; O1-C2-S7-C8 -2°; C2-S7-C8-C9 -82°; S7-C8-C9-C10 -145°", "energy_above_the_lowest_kj_per_mol": 0.91}
{"conformer": "3", "shape": "O1-C2-C3-C4 66°; C2-C3-C4-C5 153°; O1-C2-S7-C8 0°; C2-S7-C8-C9 79°; S7-C8-C9-C10 89°", "energy_above_the_lowest_kj_per_mol": 1.41}
{"conformer": "4", "shape": "O1-C2-C3-C4 90°; C2-C3-C4-C5 -147°; O1-C2-S7-C8 -3°; C2-S7-C8-C9 -79°; S7-C8-C9-C10 -145°", "energy_above_the_lowest_kj_per_mol": 2.09}

**C(=N/c1ccccc1)/[C@H]1CC[C@H]2CCSCO[C@@H]21**

{"conformer": "1", "shape": "C1-N2-C3-C4 -119°; N2-C1-C9-C10 120°", "energy_above_the_lowest_kj_per_mol": 0.00}
{"conformer": "2", "shape": "C1-N2-C3-C4 -60°; N2-C1-C9-C10 -165°", "energy_above_the_lowest_kj_per_mol": 2.73}
{"conformer": "3", "shape": "C1-N2-C3-C4 114°; N2-C1-C9-C10 -179°", "energy_above_the_lowest_kj_per_mol": 3.35}
{"conformer": "4", "shape": "C1-N2-C3-C4 -123°; N2-C1-C9-C10 129°", "energy_above_the_lowest_kj_per_mol": 4.78}

**C(=N/c1ccccc1)/[C@H]1CC[C@@H]2CCSCO[C@@H]21**

{"conformer": "1", "shape": "C1-N2-C3-C4 -120°; N2-C1-C9-C10 121°", "energy_above_the_lowest_kj_per_mol": 0.00}
{"conformer": "2", "shape": "C1-N2-C3-C4 -85°; N2-C1-C9-C10 116°", "energy_above_the_lowest_kj_per_mol": 1.67}
{"conformer": "3", "shape": "C1-N2-C3-C4 -87°; N2-C1-C9-C10 112°", "energy_above_the_lowest_kj_per_mol": 1.77}

**C(=N\c1ccccc1)/[C@H]1CC[C@H]2CCSCO[C@@H]21**

{"conformer": "1", "shape": "C1-N2-C3-C4 49°; N2-C1-C9-C10 -102°", "energy_above_the_lowest_kj_per_mol": 0.00}
{"conformer": "2", "shape": "C1-N2-C3-C4 -47°; N2-C1-C9-C10 0°", "energy_above_the_lowest_kj_per_mol": 2.69}
{"conformer": "3", "shape": "C1-N2-C3-C4 -47°; N2-C1-C9-C10 0°", "energy_above_the_lowest_kj_per_mol": 2.85}
{"conformer": "4", "shape": "C1-N2-C3-C4 50°; N2-C1-C9-C10 -83°", "energy_above_the_lowest_kj_per_mol": 3.49}

**CCO[C@H]1CC[C@H]2CCC[C@H]2[C@](Cl)(O[C@H](C)N(C)C)C1**

{"conformer": "1", "shape": "C1-C2-O3-C4 -178°; C2-O3-C4-C5 84°; C11-C12-O14-C15 61°; C12-O14-C15-C16 -101°; O14-C15-N17-C18 -68°", "energy_above_the_lowest_kj_per_mol": 0.00}
{"conformer": "2", "shape": "C1-C2-O3-C4 81°; C2-O3-C4-C5 86°; C11-C12-O14-C15 -171°; C12-O14-C15-C16 -67°; O14-C15-N17-C18 65°", "energy_above_the_lowest_kj_per_mol": 10.70}
{"conformer": "3", "shape": "C1-C2-O3-C4 -86°; C2-O3-C4-C5 154°; C11-C12-O14-C15 179°; C12-O14-C15-C16 -137°; O14-C15-N17-C18 -165°", "energy_above_the_lowest_kj_per_mol": 15.02}
{"conformer": "4", "shape": "C1-C2-O3-C4 175°; C2-O3-C4-C5 69°; C11-C12-O14-C15 65°; C12-O14-C15-C16 -122°; O14-C15-N17-C18 69°", "energy_above_the_lowest_kj_per_mol": 22.64}

**CCO[C@H]1CC[C@H]2CCC[C@H]2[C@](Cl)(O[C@@H](C)N(C)C)C1**

{"conformer": "1", "shape": "C1-C2-O3-C4 166°; C2-O3-C4-C5 62°; C11-C12-O14-C15 177°; C12-O14-C15-C16 105°; O14-C15-N17-C18 -57°", "energy_above_the_lowest_kj_per_mol": 0.00}
{"conformer": "2", "shape": "C1-C2-O3-C4 103°; C2-O3-C4-C5 -62°; C11-C12-O14-C15 56°; C12-O14-C15-C16 139°; O14-C15-N17-C18 161°", "energy_above_the_lowest_kj_per_mol": 12.09}
{"conformer": "3", "shape": "C1-C2-O3-C4 64°; C2-O3-C4-C5 60°; C11-C12-O14-C15 -163°; C12-O14-C15-C16 154°; O14-C15-N17-C18 -46°", "energy_above_the_lowest_kj_per_mol": 12.98}
{"conformer": "4", "shape": "C1-C2-O3-C4 -178°; C2-O3-C4-C5 84°; C11-C12-O14-C15 74°; C12-O14-C15-C16 99°; O14-C15-N17-C18 61°", "energy_above_the_lowest_kj_per_mol": 16.76}
{"conformer": "5", "shape": "C1-C2-O3-C4 -84°; C2-O3-C4-C5 145°; C11-C12-O14-C15 177°; C12-O14-C15-C16 99°; O14-C15-N17-C18 -60°", "energy_above_the_lowest_kj_per_mol": 19.91}